## Computed isomers (gas phase, 298.15 K, from a machine-learned potential, ±1 kJ/mol)

### C11H15NO3

isomer: ΔH relative to the lowest isomer listed (kJ/mol)
CO[C@](O)(C[C@@H]1CO1)c1ccc(N)cc1: 0
CO[C@](O)(C[C@H]1CO1)c1ccc(N)cc1: 3

### C11H12O2S

O=C1OC[C@H](S)[C@H]1Cc1ccccc1: 0
O=C1OC[C@H](S)[C@@H]1Cc1ccccc1: 6